Reaction enthalpies from bond strengths, calculated (isolated molecules, 298.15 K, bond dissociation enthalpies in kJ/mol, ±2 kJ/mol)

O=CN1CCC([N+](=O)[O-])C1 + N -> NC1CCN(C=O)C1 + O=[NH+][O-]: ΔH 42.2 kJ/mol
  broken: C-N in O=CN1CCC([N+](=O)[O-])C1 248.0, N-H in N 448.6
  formed: C-N in NC1CCN(C=O)C1 359.9, N-H in O=[NH+][O-] 294.5